## Proton affinities of CC(C)c1cc(O)ccc1Oc1[nH]nnc1S, computed (gas phase, 298.15 K, ±0.03 eV)

ion formed	atom	proton affinity (eV)
CC(C)c1cc(O)ccc1Oc1[nH]n[nH+]c1S	N	9.630
CC(C)c1cc(O)ccc1Oc1[nH][nH+]nc1S	N	9.235
CC(C)c1cc(O)ccc1Oc1[nH]nnc1[SH2+]	S	8.377
CC(C)c1cc([OH2+])ccc1Oc1[nH]nnc1S	O	7.729
CC(C)c1cc(O)ccc1[OH+]c1[nH]nnc1S	O	7.582